Calculated conformers of N#CC/N=C/C=C\c1ccc(N)cc1 (isolated molecules, atoms numbered as in the SMILES, hydrogens last, from a machine-learned potential, ±0.1 kcal/mol)

| conformer | shape | relative energy (kcal/mol) |
| --- | --- | --- |
| 1 | C2-C3-N4-C5 5°; N4-C5-C6-C7 175°; C6-C7-C8-C9 144°; C10-C11-N12-H22 -158° | 0.00 |
| 2 | C2-C3-N4-C5 -118°; N4-C5-C6-C7 -174°; C6-C7-C8-C9 40°; C10-C11-N12-H22 25° | 1.86 |
| 3 | C2-C3-N4-C5 120°; N4-C5-C6-C7 -173°; C6-C7-C8-C9 -144°; C10-C11-N12-H22 -157° | 2.05 |
| 4 | C2-C3-N4-C5 120°; N4-C5-C6-C7 -174°; C6-C7-C8-C9 39°; C10-C11-N12-H22 -26° | 2.08 |